**Enthalpies of homolysis (computed, gas phase, 298.15 K, some bonds left out, ±0.4 kcal/mol)**

**NC(=O)C[SiH3]**

bond: radicals formed, enthalpy of homolysis (kcal/mol)
N-H: [NH]C(=O)C[SiH3] + hydrogen atom ([H]), 111.2
C-N: amino radical ([NH2]) + O=[C]C[SiH3], 97.6
C-H: NC(=O)[CH][SiH3] + hydrogen atom ([H]), 95.6
Si-H: NC(=O)C[SiH2] + hydrogen atom ([H]), 92.7
C-C: N[C]=O + [CH2][SiH3], 85.6
C-Si: [CH2]C(N)=O + [SiH3], 83.7

**N#CC=CCC=O**

C-C: [C]#N + [CH]=CCC=O, 133.0
C-H: N#CC=[C]CC=O + hydrogen atom ([H]), 110.9
C-H: N#C[C]=CCC=O + hydrogen atom ([H]), 107.9
C-C: [CH]=CC#N + [CH2]C=O, 97.0
C-H: N#CC=CC[C]=O + hydrogen atom ([H]), 90.0
C-H: N#CC=C[CH]C=O + hydrogen atom ([H]), 80.0
C-C: [CH2]C=CC#N + formyl radical ([CH]=O), 66.0

**Fc1cncc(S)c1**

C-F: fluorine atom ([F]) + Sc1c[c]cnc1, 125.2
C-H: Fc1[c]c(S)cnc1 + hydrogen atom ([H]), 115.3
C-H: Fc1[c]ncc(S)c1 + hydrogen atom ([H]), 109.0
C-H: Fc1cn[c]c(S)c1 + hydrogen atom ([H]), 108.2
C-S: Fc1c[c]cnc1 + sulfanyl radical ([SH]), 87.5
S-H: Fc1cncc([S])c1 + hydrogen atom ([H]), 81.3

**NC1CNCO1**

N-H: [NH]C1CNCO1 + hydrogen atom ([H]), 102.5
C-H: N[C]1CNCO1 + hydrogen atom ([H]), 94.9
C-H: NC1[CH]NCO1 + hydrogen atom ([H]), 94.8
C-H: NC1CN[CH]O1 + hydrogen atom ([H]), 94.5
N-H: NC1C[N]CO1 + hydrogen atom ([H]), 93.2
C-N: amino radical ([NH2]) + [CH]1CNCO1, 88.6

**CSCCN**

N-H: CSCC[NH] + hydrogen atom ([H]), 100.4
C-H: [CH2]SCCN + hydrogen atom ([H]), 93.8
C-H: CS[CH]CN + hydrogen atom ([H]), 93.3
C-H: CSC[CH]N + hydrogen atom ([H]), 90.1
C-N: [CH2]CSC + amino radical ([NH2]), 85.5
C-C: [CH2]SC + [CH2]N, 75.4
C-S: C[S] + [CH2]CN, 73.9
C-S: methyl radical ([CH3]) + NCC[S], 73.3

**BrC1CNCCO1**

C-H: Br[C]1CNCCO1 + hydrogen atom ([H]), 98.7
C-H: BrC1CNC[CH]O1 + hydrogen atom ([H]), 98.1
N-H: BrC1C[N]CCO1 + hydrogen atom ([H]), 97.2
C-H: BrC1CN[CH]CO1 + hydrogen atom ([H]), 94.5
C-Br: bromine atom ([Br]) + [CH]1CNCCO1, 72.2

**C=CC=CC(C)C**

C-C: vinyl radical ([CH]=C) + [CH]=CC(C)C, 116.0
C-H: [CH]=CC=CC(C)C + hydrogen atom ([H]), 111.7
C-H: C=CC=[C]C(C)C + hydrogen atom ([H]), 109.1
C-H: [CH2]C(C)C=CC=C + hydrogen atom ([H]), 102.0
C-H: C=C[C]=CC(C)C + hydrogen atom ([H]), 101.8
C-H: C=[C]C=CC(C)C + hydrogen atom ([H]), 101.4
C-C: [CH]=CC=C + isopropyl radical (C[CH]C), 100.2
C-H: C=CC=C[C](C)C + hydrogen atom ([H]), 77.8
C-C: C=CC=C[CH]C + methyl radical ([CH3]), 68.7

**COc1csc(O)n1**

C-H: COc1[c]sc(O)n1 + hydrogen atom ([H]), 118.7
C-O: COc1cs[c]n1 + hydroxyl radical ([OH]), 113.4
C-O: methoxy radical (C[O]) + Oc1n[c]cs1, 104.7
C-H: [CH2]Oc1csc(O)n1 + hydrogen atom ([H]), 98.2
O-H: COc1csc([O])n1 + hydrogen atom ([H]), 71.2
C-O: methyl radical ([CH3]) + [O]c1csc(O)n1, 56.8